Calculated positions (Å), displacements from the relaxed shape (Å), forces (eV/Å, ±0.009) and work on the way back, half of force times distance (eV), a distorted molecule. Atoms in the order of the SMILES, hydrogens last

COCOC(=O)OCc1ccc(C)cc1

atom	x (Å)	y (Å)	z (Å)	dx (Å)	dy (Å)	dz (Å)	Fx (eV/Å)	Fy (eV/Å)	Fz (eV/Å)	work (eV)
C1	3.155	-0.858	-2.539	0.044	0.082	0.004	-3.209	-5.011	-1.311	0.279
O2	3.207	-1.481	-1.289	0.003	-0.032	-0.067	-1.230	-0.898	-0.396	-0.026
C3	3.747	-0.640	-0.436	-0.111	-0.047	-0.073	5.561	3.689	0.746	0.423
O4	3.140	0.625	-0.177	0.038	0.025	-0.048	-2.291	-1.829	0.941	0.089
C5	2.037	0.481	0.830	-0.125	-0.011	0.009	7.707	-10.884	0.748	0.418
O6	2.022	-0.594	1.564	0.012	-0.152	0.003	-1.133	4.987	-2.903	0.390
O7	1.557	1.550	0.772	0.106	-0.066	-0.038	-6.765	7.808	1.562	0.646
C8	0.269	1.766	1.653	-0.078	0.124	-0.091	2.943	-11.102	2.111	0.899
C9	-0.868	0.913	1.149	-0.002	-0.057	-0.028	-0.998	3.621	-0.667	0.093
C10	-1.761	1.736	0.332	-0.050	0.072	0.016	2.320	-2.291	2.177	0.123
C11	-2.810	1.121	-0.152	0.017	0.078	0.082	-2.650	-5.175	-0.267	0.235
C12	-3.141	-0.326	0.096	-0.017	-0.041	0.031	1.007	1.050	0.248	0.026
C13	-4.355	-0.951	-0.649	-0.036	0.019	-0.113	7.334	-10.811	7.222	0.643
C14	-2.363	-1.051	1.036	-0.088	-0.076	0.104	0.956	8.901	-2.834	0.528
C15	-1.208	-0.384	1.502	-0.050	-0.024	0.021	2.658	-1.305	1.716	0.033
H16	2.686	-1.608	-3.276	0.051	0.101	-0.135	0.685	0.791	1.153	0.020
H17	2.490	-0.097	-2.538	-0.021	-0.066	0.035	-1.480	2.916	0.064	0.080
H18	4.077	-0.704	-2.878	-0.029	0.024	0.066	3.711	1.329	-1.270	0.080
H19	4.032	-1.036	0.494	0.026	0.084	-0.079	-0.468	-1.307	1.061	0.103
H20	4.860	-0.223	-0.806	0.065	0.005	-0.018	-2.470	-1.018	0.230	0.085
H21	0.270	2.678	1.900	0.103	-0.024	-0.002	-0.753	7.261	0.506	0.126
H22	0.603	1.263	2.726	-0.059	0.087	0.052	-0.540	0.988	-2.578	0.008
H23	-1.620	2.747	0.115	-0.122	0.049	0.041	0.697	1.349	-0.129	0.012
H24	-3.441	1.571	-0.828	0.036	-0.025	0.071	-1.422	1.170	-1.302	0.086
H25	-4.872	-1.467	0.308	0.036	0.007	0.078	0.535	0.857	-2.521	0.086
H26	-4.025	-1.783	-1.339	-0.015	-0.061	-0.078	-0.732	1.433	0.402	0.054
H27	-4.814	-0.226	-0.875	0.151	0.031	0.169	-7.002	9.157	-4.343	0.754
H28	-2.415	-1.988	1.132	0.075	0.018	-0.047	-0.928	-7.191	1.122	0.126
H29	-0.395	-0.990	2.149	0.104	-0.080	0.012	-2.047	1.512	-1.486	0.176

Sum of the work: 6.594 eV. Energy above the relaxed shape: 6.718 eV